**Geometry (calculated, isolated molecules, Å, at the energy minimum)**

32
C9H15N3O2S3
H -0.332 -0.340 2.914
N 1.771 0.120 -0.956
S 1.846 -0.614 -2.389
O 2.282 -1.947 -2.168
C 0.040 -1.157 0.334
C 1.468 -0.606 0.283
H -1.824 -0.520 -0.536
H 1.722 -0.183 2.392
H -0.704 0.786 -0.267
H 1.460 1.083 -1.004
H 0.261 1.950 3.658
C -0.185 1.791 2.677
C -0.992 0.502 2.697
H -1.659 0.573 3.560
O 2.490 0.271 -3.295
H 2.971 0.476 1.345
H -2.473 -0.662 1.722
C -1.842 0.195 1.470
N -0.506 0.483 -3.172
C 0.153 -0.693 -2.954
H -2.520 1.033 1.287
C -1.710 0.187 -3.581
S -1.971 -1.498 -3.670
S 1.144 1.952 1.446
N -0.448 -1.840 -3.149
C 1.900 0.303 1.435
H -0.836 2.642 2.471
H -0.074 -1.712 1.269
H -0.027 -1.906 -0.456
H 2.144 -1.462 0.295
C -1.092 -0.130 0.175
H -2.457 0.924 -3.833
SMILES: O=S(=O)(N[C@@H]1CCCCCSC1)c1ncsn1

43
C12H25N3O2S
H 1.841 0.007 0.031
H -3.043 1.809 2.881
C -3.481 1.068 1.056
H -1.195 0.246 1.636
H 3.807 -2.484 -2.140
C 3.245 -3.018 -0.124
H 1.723 -1.566 -2.702
C -0.551 2.750 0.143
C -0.766 1.817 -1.049
C 0.825 -1.604 -0.902
H 4.262 -3.017 0.271
C 3.161 -2.116 -1.345
S 0.743 1.015 -1.575
H -1.018 1.090 3.156
C -1.251 1.235 2.100
H 2.566 -1.586 1.335
C -3.222 1.336 -0.424
H 0.223 3.462 -0.140
H 3.004 -4.039 -0.427
C -0.193 2.157 1.500
C 0.848 -2.466 0.354
C -1.897 0.786 -0.971
H -3.307 2.406 -0.621
N -2.604 1.783 1.975
H 3.522 -1.110 -1.081
H -1.476 3.316 0.266
H -0.054 3.002 2.178
H -1.584 -0.067 -0.367
H -3.431 -0.020 1.216
O 0.465 0.410 -2.847
H 0.143 -2.067 1.084
H 0.762 1.631 1.459
H -4.037 0.855 -0.968
H -0.962 2.458 -1.914
N 0.996 -0.187 -0.488
N 1.792 -2.103 -1.849
H -0.152 -1.655 -1.376
H 2.256 -3.243 1.791
H -4.502 1.379 1.280
H -2.051 0.407 -1.981
O 1.820 1.948 -1.430
H 0.515 -3.464 0.068
C 2.255 -2.559 0.941
SMILES: O=S(=O)(N[C@@H]1CCCCN1)C1CCCNCCC1

50
C14H26N6O2S2
C -1.278 2.207 -2.075
O -0.099 -1.856 3.282
O 1.363 0.135 2.957
C 2.878 -1.875 -1.961
C 2.739 -1.335 0.903
H -0.432 3.692 0.881
H 3.613 0.190 -0.282
C -1.148 3.341 -1.113
H 1.924 -3.383 -0.775
H -2.285 3.101 -3.722
H 3.568 -3.799 -1.225
H -2.112 0.779 -4.818
H 1.482 -2.751 1.719
H 3.895 -1.533 -2.178
H -2.100 3.874 -1.050
C -0.680 -0.135 1.363
N 3.407 -2.524 0.399
N -0.842 0.989 -1.883
C -1.842 2.068 0.974
C -1.300 1.103 2.033
H 0.157 2.217 0.146
H 2.462 -2.268 -2.890
C 2.927 -2.975 -0.911
N 1.415 -1.807 1.355
N -1.138 0.246 -3.014
H -0.100 0.200 0.499
H -0.413 4.050 -1.501
H 3.312 -0.977 1.760
H -3.990 -0.055 1.488
C -1.689 -1.169 0.839
H -2.222 -2.113 2.547
H 2.015 0.104 -2.172
C 2.608 -0.213 -0.123
S 0.540 -0.908 2.417
H -2.202 -0.718 -0.013
C -3.483 -0.559 2.311
H -2.432 1.512 0.243
H -2.519 2.770 1.462
C -0.728 2.842 0.266
H 4.401 -2.343 0.360
C 2.041 -0.710 -1.447
N -2.688 -1.634 1.785
H -1.140 -2.027 0.452
H -0.520 1.611 2.602
S -2.544 0.672 3.286
H -4.235 -0.945 2.995
H 2.014 0.602 0.295
N -1.862 2.292 -3.305
H 1.007 -1.032 -1.315
C -1.745 1.045 -3.844
SMILES: O=S(=O)(N[C@@H]1CCCCN1)[C@H]1CNCS[C@@H]1CCCc1nnc[nH]1

54
C17H31NO4S
H -1.250 4.974 4.023
S 2.117 1.710 0.173
C -2.078 3.096 3.325
C -0.900 -1.778 -4.443
H 1.865 -2.641 0.547
N 1.668 2.461 1.564
C 1.730 -0.678 1.426
C 0.522 -1.223 -1.913
H -1.562 -0.980 -4.098
H -2.104 -3.509 -4.057
O 1.535 2.466 -0.892
C 0.562 -1.360 -4.309
H -1.900 -3.669 -1.718
C -0.297 -2.348 -1.260
O 3.531 1.534 0.272
H -1.817 2.574 4.248
H -1.545 4.905 2.294
H 0.661 3.421 3.798
H 0.281 0.369 0.202
C 1.689 -0.599 -1.145
C -0.904 -2.000 0.113
H -2.209 2.627 1.225
H 1.782 -2.622 2.284
H -2.235 -1.998 -2.102
C 0.254 3.901 2.904
C 1.334 0.103 0.171
H -0.165 -0.410 -2.189
H 1.165 -1.860 -5.066
H 1.256 -0.215 2.295
C 0.321 2.905 1.760
C -1.463 -2.775 -2.168
H 2.131 0.113 -1.841
H -1.111 -0.930 0.166
H -0.236 -3.555 1.414
H 2.449 -1.361 -0.973
H -0.392 -3.767 -3.769
H -0.008 3.370 0.825
H -0.602 -2.054 2.236
H -3.129 3.380 3.391
O 1.135 -1.761 -3.081
C -1.877 2.151 2.156
H -1.118 -1.923 -5.502
H -1.886 -2.475 0.172
C -0.124 -2.469 1.344
O -0.510 1.777 2.031
H 0.883 4.758 2.665
H 0.384 -3.200 -1.153
H -2.431 1.223 2.283
C 1.366 -2.158 1.388
H 0.676 -0.279 -4.447
H 2.138 2.093 2.379
C -1.203 -3.047 -3.649
C -1.191 4.323 3.151
H 2.813 -0.591 1.547
SMILES: O=S(=O)(N[C@@H]1CCCCO1)[C@@H]1CCCC[C@H]2CCCCO[C@@H]2C1

35
C10H19NO4S
C 2.152 -2.338 -0.204
H -4.005 1.573 1.776
O -0.036 0.611 0.999
H 3.114 -2.420 1.712
H 0.229 0.002 -1.743
O -1.945 0.855 -1.437
H -2.244 1.583 1.757
N 0.382 -0.781 -1.115
H -3.022 -0.733 1.335
C -2.069 -0.184 -0.502
H 2.218 0.870 0.128
H -1.011 2.362 -0.359
S -0.467 -0.546 0.262
O -0.563 -1.791 0.963
C 2.671 -1.664 1.063
H -2.274 -1.087 -1.075
C -3.131 1.437 1.140
H 1.330 -3.015 0.014
C 3.081 0.359 -0.308
C -3.140 0.026 0.562
H -4.099 -0.154 0.070
O 2.684 -0.336 -1.492
H 4.584 -1.045 0.270
H 1.850 -1.213 1.621
H 1.691 -1.865 -2.242
H -4.051 2.353 -0.584
H 3.795 1.105 -0.647
C -1.941 2.191 -0.905
C 1.732 -1.350 -1.284
H 2.963 -2.920 -0.647
H -3.074 3.466 0.373
C -3.130 2.444 -0.003
C 3.690 -0.591 0.703
H 3.994 -0.031 1.588
H -1.960 2.828 -1.786
SMILES: O=S(=O)(N[C@@H]1CCCCO1)[C@H]1CCCCO1

29
C9H13N3O2S2
H -1.196 0.406 -1.299
C -1.049 0.471 2.286
S -2.279 -0.154 1.133
C 0.258 -0.841 -3.299
C -0.646 -0.473 -0.962
C 1.658 -0.342 -2.962
H 2.282 -1.177 -2.637
C -0.470 -1.456 -2.108
H -0.336 -0.007 -3.686
C 0.782 1.296 3.986
H 0.315 -1.580 -4.099
H -0.191 3.207 3.738
S 0.973 0.088 -0.313
H 1.049 1.582 -2.182
N -1.434 -1.082 0.091
H 0.078 -2.327 -1.741
H 1.537 1.638 4.676
H -1.464 -1.790 -2.410
H -1.016 -1.881 0.551
C -0.169 2.160 3.465
O -3.100 -1.038 1.888
H 1.417 -0.769 3.948
C 1.639 0.718 -1.873
O -2.806 0.939 0.395
N -1.102 1.754 2.598
H 2.644 1.067 -1.638
C 0.716 -0.031 3.583
N -0.209 -0.460 2.726
H 2.118 0.081 -3.858
SMILES: O=S(=O)(N[C@@H]1CCCCS1)c1ncccn1